Conformers (computed, gas phase, atoms numbered as in the SMILES, hydrogens last, ±0.1 kcal/mol)

O=C(C(=O)C1CCC1)c1ccco1

| conformer | shape | energy above the lowest (kcal/mol) |
| --- | --- | --- |
| 1 | O1-C2-C3-O4 179°; C2-C3-C5-C6 -176°; O1-C2-C9-C10 -179° | 0.00 |
| 2 | O1-C2-C3-O4 -172°; C2-C3-C5-C6 77°; O1-C2-C9-C10 -179° | 0.01 |
| 3 | O1-C2-C3-O4 168°; C2-C3-C5-C6 -177°; O1-C2-C9-C10 178° | 0.45 |
| 4 | O1-C2-C3-O4 -128°; C2-C3-C5-C6 77°; O1-C2-C9-C10 5° | 1.99 |
| 5 | O1-C2-C3-O4 -128°; C2-C3-C5-C6 179°; O1-C2-C9-C10 7° | 2.24 |

O=C(C(=O)[C@H]1CO1)c1cccs1

| conformer | shape | energy above the lowest (kcal/mol) |
| --- | --- | --- |
| 1 | O1-C2-C3-O4 -119°; C2-C3-C5-C6 -37°; O1-C2-C8-C9 178° | 0.00 |
| 2 | O1-C2-C3-O4 157°; C2-C3-C5-C6 136°; O1-C2-C8-C9 179° | 0.45 |
| 3 | O1-C2-C3-O4 -128°; C2-C3-C5-C6 -36°; O1-C2-C8-C9 -6° | 1.07 |

O=C(C(=O)[N+](=O)[O-])c1ccc(C(F)(F)F)cc1

| conformer | shape | energy above the lowest (kcal/mol) |
| --- | --- | --- |
| 1 | O1-C2-C3-O4 122°; C2-C3-N5-O6 140°; O1-C2-C8-C9 178°; C10-C11-C12-F13 -96° | 0.00 |
| 2 | O1-C2-C3-O4 -120°; C2-C3-N5-O6 40°; O1-C2-C8-C9 -176°; C10-C11-C12-F13 -97° | 0.00 |

O=C(C(=O)[N+](=O)[O-])c1ccco1

| conformer | shape | energy above the lowest (kcal/mol) |
| --- | --- | --- |
| 1 | O1-C2-C3-O4 -171°; C2-C3-N5-O6 83°; O1-C2-C8-C9 -179° | 0.00 |
| 2 | O1-C2-C3-O4 77°; C2-C3-N5-O6 178°; O1-C2-C8-C9 1° | 0.45 |

O=C(C(=O)[N+](=O)[O-])c1cccs1

| conformer | shape | energy above the lowest (kcal/mol) |
| --- | --- | --- |
| 1 | O1-C2-C3-O4 149°; C2-C3-N5-O6 116°; O1-C2-C8-C9 177° | 0.00 |
| 2 | O1-C2-C3-O4 -179°; C2-C3-N5-O6 -91°; O1-C2-C8-C9 0° | 0.60 |

O=C(C(=O)c1ccc(Cl)cc1)c1ccc(F)cc1

| conformer | shape | energy above the lowest (kcal/mol) |
| --- | --- | --- |
| 1 | O1-C2-C3-O4 122°; C2-C3-C5-C6 -6°; O1-C2-C12-C13 0° | 0.00 |
| 2 | O1-C2-C3-O4 121°; C2-C3-C5-C6 -179°; O1-C2-C12-C13 178° | 0.02 |